Conformers of CS[C@@H]1N[C@@H]2CCCN[C@H]2[C@H](CCO)[C@H]1CC(=O)c1ccccc1 (calculated, gas phase, atoms numbered as in the SMILES, hydrogens last, from a machine-learned potential, ±0.004 eV):

conformer  shape                                                                                                                                                                                                                                                                                                 relative energy (eV)
1          C1-S2-C3-N4 67°; C10-C11-C12-C13 -55°; C11-C12-C13-O14 -175°; C12-C13-O14-H44 173°; C11-C15-C16-C17 -93°; S2 on C3 equatorial; C6 on C5 equatorial; N9 on C10 equatorial; C12 on C11 equatorial; C16 on C15 equatorial; N4 on C5 equatorial; C11 on C10 equatorial                                    0.000
2          C1-S2-C3-N4 -130°; C10-C11-C12-C13 112°; C11-C12-C13-O14 55°; C12-C13-O14-H44 59°; C11-C15-C16-C17 -81°; S2 on C3 equatorial; C6 on C5 equatorial; N9 on C10 equatorial; C12 on C11 equatorial; C16 on C15 equatorial; N4 on C5 equatorial; C11 on C10 equatorial; hydrogen bond O14-H···O18 1.91 Å   0.021
3          C1-S2-C3-N4 -75°; C10-C11-C12-C13 -55°; C11-C12-C13-O14 -157°; C12-C13-O14-H44 76°; C11-C15-C16-C17 -94°; S2 on C3 equatorial; C6 on C5 equatorial; N9 on C10 equatorial; C12 on C11 equatorial; C16 on C15 equatorial; N4 on C5 equatorial; C11 on C10 equatorial; hydrogen bond O14-H···O18 2.30 Å  0.097
4          C1-S2-C3-N4 -93°; C10-C11-C12-C13 -62°; C11-C12-C13-O14 -175°; C12-C13-O14-H44 -58°; C11-C15-C16-C17 61°; S2 on C3 equatorial; C6 on C5 equatorial; N9 on C10 equatorial; C12 on C11 equatorial; C16 on C15 equatorial; N4 on C5 equatorial; C11 on C10 equatorial                                    0.183
5          C1-S2-C3-N4 -79°; C10-C11-C12-C13 137°; C11-C12-C13-O14 174°; C12-C13-O14-H44 -61°; C11-C15-C16-C17 -88°; S2 on C3 equatorial; C6 on C5 equatorial; N9 on C10 equatorial; C12 on C11 equatorial; C16 on C15 equatorial; N4 on C5 equatorial; C11 on C10 equatorial                                    0.201